Computed electron affinities of radicals (isolated molecules, 298.15 K, from a machine-learned potential, ±0.6 kcal/mol):

radical: anion | electron affinity (kcal/mol)
- CC1=CC=C(c2ccc([N+](=O)[O-])cc2)[N]1: Cc1ccc(-c2ccc([N+](=O)[O-])cc2)[n-]1 | 64.2
- CC1=CC=C(C(C)(C)C)[N]1: Cc1ccc(C(C)(C)C)[n-]1 | 46.0
- CC1=CC=C(Cc2ccccc2)[N]1: Cc1ccc(Cc2ccccc2)[n-]1 | 48.0